Reaction thermochemistry (calculated, gas phase, 298.15 K, from a machine-learned potential, ±3 kJ/mol)

| reaction | heat of reaction (kJ/mol) | ΔG (kJ/mol) |
| --- | --- | --- |
| CC(=O)CCS(N)(=O)=O + hydroxylamine (NO) = CC(CCS(N)(=O)=O)=NO + water (O) | -41.2 | -38.4 |
| CC(=O)CCS(N)(=O)=O + methylamine (CN) = CN=C(C)CCS(N)(=O)=O + water (O) | -4.5 | 2.0 |
| CNC(=O)C(CCl)S(C)(=O)=O + water (O) = methylamine (CN) + CS(=O)(=O)C(CCl)C(=O)O | 45.8 | 42.6 |
| CNC(=O)C(CCl)S(C)(=O)=O = C=C(C(=O)NC)S(C)(=O)=O + hydrogen chloride (Cl) | 55.5 | 13.2 |
| CN(C)c1nc(C(N)=O)c[nH]1 + methane (C) = Cc1c[nH]c(N(C)C)n1 + formamide (NC=O) | 51.5 | 41.1 |
| CN(C)c1nc(C(N)=O)c[nH]1 + water (O) = CN(C)c1nc(C(=O)O)c[nH]1 + ammonia (N) | 12.9 | 15.5 |
| CS(=O)CS(=O)(=O)O + chlorine (ClCl) = O=S(CCl)CS(=O)(=O)O + hydrogen chloride (Cl) | -101.5 | -99.3 |
| CS(=O)CS(=O)(=O)O + chlorine (ClCl) = CS(=O)C(Cl)S(=O)(=O)O + hydrogen chloride (Cl) | -91.2 | -89.4 |
| CC(=O)NC1CCC(=O)C(NC(C)=O)C1 + methane (C) = ethane (CC) + CC(=O)NC1CC(NC=O)CCC1=O | 37.6 | 36.5 |
| CC(=O)NC1CCC(=O)C(NC(C)=O)C1 + water (O) = CC(=O)NC1CCC(=O)C(N)C1 + acetic acid (CC(=O)O) | 30.1 | 22.8 |
| CC(C)(C)CNc1cccc([N+](=O)[O-])c1 + chlorine (ClCl) = CC(C)(CCl)CNc1cccc([N+](=O)[O-])c1 + hydrogen chloride (Cl) | -120.1 | -115.2 |
| CC(C)(C)CNc1cccc([N+](=O)[O-])c1 + methane (C) = neopentane (CC(C)(C)C) + CNc1cccc([N+](=O)[O-])c1 | 15.7 | 11.6 |